Calculated tautomers (gas phase, 298.15 K, ±1.4 to 3 kJ/mol)

tautomer A: tautomer B, ΔH (A to B) (kJ/mol), ΔG (A to B) (kJ/mol)
NC(=O)c1ccncc1CO: N=C(O)c1ccncc1CO, 56, 57
CC(=O)Nc1cc(C2CC2)[nH]n1: CC(O)=NC1=CC(=C2CC2)NN1, 217, 220
CC(=O)Nc1cc(C2CC2)[nH]n1: C=C(O)N=C1CC(C2CC2)=NN1, 149, 152
CC(=O)Nc1cc(C2CC2)[nH]n1: CC(=O)NC1=NN=C(C2CC2)C1, 58, 59
CC(=O)Nc1cc(C2CC2)[nH]n1: C=C(O)Nc1cc(C2CC2)n[nH]1, 112, 115
O=C1CCC(Oc2ccccc2)N1: OC1=NC(Oc2ccccc2)CC1, 50, 50
O=C1CCC(Oc2ccccc2)N1: OC1=CCC(Oc2ccccc2)N1, 110, 110
CC(=O)Nc1cc(C(C)=O)cc(C#N)n1: CC(=O)c1cc(C#N)nc(N=C(C)O)c1, 30, 33
CC(=O)Nc1cc(C(C)=O)cc(C#N)n1: C=C(O)c1cc(C#N)nc(NC(C)=O)c1, 44, 45
CC(=O)Nc1cc(C(C)=O)cc(C#N)n1: CC(=O)N=c1cc(C(C)=O)cc(C#N)[nH]1, 47, 49
CC(=O)Nc1cc(C(C)=O)cc(C#N)n1: C=C(O)N=c1cc(C(C)=O)cc(C#N)[nH]1, 145, 148
O=C(NCCl)NCCl: OC(=NCCl)NCCl, 63, 61
CC(=O)c1cc(CN)on1: C=C(O)c1cc(CN)on1, 40, 43
O=[N+]([O-])CC=NC[N+](=O)[O-]: O=[N+]([O-])CN=CC=[N+]([O-])O, 16, 20
O=[N+]([O-])CC=NC[N+](=O)[O-]: O=[N+]([O-])C=CNC=[N+]([O-])O, 11, 14
O=[N+]([O-])CC=NC[N+](=O)[O-]: O=[N+]([O-])CC=NC=[N+]([O-])O, 32, 34
O=[N+]([O-])CC=NC[N+](=O)[O-]: O=[N+]([O-])C=CNC[N+](=O)[O-], -31, -28
CNc1nnc[nH]1: CN=c1[nH]cn[nH]1, 27, 23
CNc1nnc[nH]1: CNc1nc[nH]n1, -32, -32
CNc1nnc[nH]1: CNc1ncn[nH]1, -28, -28
O=C(NC(Cl)Cl)c1ccccc1: OC(=NC(Cl)Cl)c1ccccc1, 43, 45
NCC(=O)CCO: NCC(O)=CCO, 46, 47
NCC(=O)CCO: NC=C(O)CCO, 30, 33
NCC(=O)CCO: N=CC(O)CCO, 34, 39
COc1ccc(CC(C)OC(=O)CCF)cc1: COc1ccc(CC(C)OC(O)=CCF)cc1, 103, 102
C=COC(=O)CC1CCC1: C=COC(O)=CC1CCC1, 104, 103